Bond dissociation enthalpies of O=CCC(=O)S, computed (isolated molecules, 298.15 K, ±1.8 kJ/mol)

bond: radicals formed | bond dissociation enthalpy (kJ/mol)
C-C: [CH2]C=O + O=[C]S | 301
C-S: O=[C]CC=O + sulfanyl radical, [SH] | 311
C-C: formyl radical, [CH]=O + [CH2]C(=O)S | 319
S-H: O=CCC(=O)[S] + hydrogen atom, [H] | 373
C-H: O=[C]CC(=O)S + hydrogen atom, [H] | 377
C-H: O=C[CH]C(=O)S + hydrogen atom, [H] | 378